Reaction enthalpies from bond strengths (computed, isolated molecules, 298.15 K, bond dissociation enthalpies in kcal/mol, machine-learned potential, ±0.5 kcal/mol)

CC(C)CC(C)(C)C(N)=O + Cl (hydrogen chloride) -> CC(Cl)CC(C)(C)C(N)=O + C (methane)
Broken: C-C in CC(C)CC(C)(C)C(N)=O 87.1, Cl-H in Cl (hydrogen chloride) 103.0
Formed: C-Cl in CC(Cl)CC(C)(C)C(N)=O 84.3, C-H in C (methane) 104.7
ΔH = 190.1 - 189.0 = 1.1 kcal/mol

CC(C)CC(C)(C)CN + BrBr (bromine) -> CBr (bromomethane) + CC(Br)CC(C)(C)CN
Broken: C-C in CC(C)CC(C)(C)CN 85.6, Br-Br in BrBr (bromine) 46.0
Formed: C-Br in CBr (bromomethane) 70.2, C-Br in CC(Br)CC(C)(C)CN 70.5
ΔH = 131.6 - 140.7 = -9.1 kcal/mol